Calculated geometry (isolated molecules, Å, at the energy minimum):

31
C13H14O4
H 1.991 2.611 2.571
H -1.910 -4.101 2.218
C -1.922 -1.198 -1.207
C 2.514 1.703 2.282
H -2.291 -1.079 2.822
H 2.372 2.016 -4.157
H 2.865 1.165 3.154
C -2.357 -2.308 0.979
H 3.344 1.964 1.630
H -2.707 -1.805 -1.637
C -0.212 0.481 -1.481
H -0.600 -2.833 2.220
H 3.670 1.796 -2.950
H -1.468 -0.206 -3.061
O 1.275 2.438 0.108
C -0.609 -0.524 0.679
C -1.645 -3.065 2.074
O 1.621 0.807 1.611
O 0.014 2.122 -3.198
C -2.652 -2.018 2.430
H -3.119 -2.857 0.444
H -3.607 -2.338 2.816
C -1.230 -0.301 -2.011
C -1.617 -1.331 0.147
C 0.537 1.371 -2.415
O 1.858 1.175 -2.328
H 2.468 3.103 -2.757
C 0.087 0.379 -0.117
H -0.362 -0.577 1.730
C 2.638 2.088 -3.106
C 1.052 1.323 0.510
SMILES: COC(=O)c1ccc(C2CC2)cc1C(=O)OC

21
C7H13N
H -2.503 1.256 -0.371
H 2.174 -0.253 0.884
C -1.347 0.165 1.254
H 1.124 -1.314 1.805
H -1.673 -0.779 0.822
H 0.102 -2.158 -0.280
C 1.174 -0.696 0.906
H -1.705 2.289 0.844
H 0.758 -1.230 -2.474
H 1.765 -0.020 -1.667
H 0.319 2.022 -0.602
H 1.854 -2.211 -0.472
H -0.596 0.624 -2.265
H -1.690 0.236 2.283
C 0.154 0.426 0.988
N -0.351 0.158 -1.403
C 0.858 -0.638 -1.564
C -1.653 1.345 0.302
H 0.495 1.190 1.689
C -0.260 1.133 -0.325
C 1.001 -1.543 -0.351
SMILES: C1CN[C@H]2CC[C@H]2C1

25
C9H14F2
H -1.579 2.368 -2.661
H 1.604 -0.206 2.587
C 1.510 -0.958 1.816
H -2.861 1.864 -0.482
H -0.341 1.245 -3.224
H 2.806 -1.908 0.287
H -3.321 0.299 -1.154
H 0.914 -3.009 1.505
H 1.486 1.609 0.772
C -1.294 1.315 -2.703
H 3.272 -0.200 0.717
C 0.818 0.937 0.242
C -2.552 0.822 -0.586
H -0.922 -0.315 -1.373
C -0.157 1.469 -0.501
C -1.200 0.737 -1.293
H -2.500 0.386 0.411
C 0.992 -2.263 2.297
H -2.047 0.789 -3.289
C 2.502 -0.956 0.695
H -0.233 2.552 -0.527
F 1.796 -2.772 3.271
C 1.088 -0.499 0.442
H 0.461 -1.191 -0.102
F -0.241 -2.115 2.854
SMILES: CC(C)/C=C\[C@H]1C[C@@H]1C(F)F